Conformers (calculated, isolated molecules, atoms numbered as in the SMILES, hydrogens last, ±0.004 eV)

Cc1ccc(C(=O)CC(=O)C(F)(F)F)cc1

| conformer | shape | energy above the lowest (eV) |
| --- | --- | --- |
| 1 | C4-C5-C6-O7 1°; C5-C6-C8-C9 177°; C6-C8-C9-O10 97°; C8-C9-C11-F12 -82° | 0.000 |
| 2 | C4-C5-C6-O7 1°; C5-C6-C8-C9 177°; C6-C8-C9-O10 100°; C8-C9-C11-F12 -91° | 0.000 |
| 3 | C4-C5-C6-O7 -179°; C5-C6-C8-C9 177°; C6-C8-C9-O10 96°; C8-C9-C11-F12 -81° | 0.001 |
| 4 | C4-C5-C6-O7 -1°; C5-C6-C8-C9 -178°; C6-C8-C9-O10 -105°; C8-C9-C11-F12 -14° | 0.002 |
| 5 | C4-C5-C6-O7 175°; C5-C6-C8-C9 -68°; C6-C8-C9-O10 113°; C8-C9-C11-F12 -52° | 0.015 |

CP(C)C[C@H]1CC[C@](C)(C#Cc2ccncn2)O[C@@H]1Cl

| conformer | shape | energy above the lowest (eV) |
| --- | --- | --- |
| 1 | C1-P2-C4-C5 -166°; P2-C4-C5-C6 -55° | 0.000 |
| 2 | C1-P2-C4-C5 -99°; P2-C4-C5-C6 63° | 0.004 |
| 3 | C1-P2-C4-C5 -101°; P2-C4-C5-C6 -66° | 0.019 |
| 4 | C1-P2-C4-C5 78°; P2-C4-C5-C6 70°; C4 on C5 equatorial; C9 on C8 axial; C10 on C8 equatorial; Cl20 on C19 equatorial | 0.022 |
| 5 | C1-P2-C4-C5 76°; P2-C4-C5-C6 66°; C4 on C5 equatorial; C9 on C8 axial; C10 on C8 equatorial; Cl20 on C19 equatorial | 0.055 |